Conformers of O=C(N[C@H]1CCCNC1)[C@H]1C[C@H]2CCC[C@@H]21, computed (isolated molecules, atoms numbered as in the SMILES, hydrogens last, machine-learned potential, ±0.4 kJ/mol)

conformer,shape,energy above the lowest (kJ/mol)
1,O1-C2-N3-C4 -2°; C2-N3-C4-C5 158°; O1-C2-C10-C11 -52°; N3 on C4 equatorial,0.0
2,O1-C2-N3-C4 6°; C2-N3-C4-C5 81°; O1-C2-C10-C11 -55°; N3 on C4 equatorial,2.1
3,O1-C2-N3-C4 -6°; C2-N3-C4-C5 164°; O1-C2-C10-C11 -19°; N3 on C4 equatorial,2.5
4,O1-C2-N3-C4 -2°; C2-N3-C4-C5 158°; O1-C2-C10-C11 -140°; N3 on C4 equatorial,4.6
5,O1-C2-N3-C4 -1°; C2-N3-C4-C5 -60°; O1-C2-C10-C11 -36°; N3 on C4 equatorial,9.8